Heats of reaction, calculated (gas phase, 298.15 K, ±3 kJ/mol)

reaction: type | reaction enthalpy (kJ/mol) | ΔG (kJ/mol)
- CP(C)OC1CCCC(Cl)C1 + Cl (hydrogen chloride) ⇌ CP(C)OC1CCCCC1 + ClCl (chlorine): reverse of the chlorination of a saturated carbon | 135 | 132
- CC(=O)OC(Cl)OC(=O)CC(F)(F)F + Cl (hydrogen chloride) ⇌ CC(=O)OCOC(=O)CC(F)(F)F + ClCl (chlorine): reverse of the chlorination of a saturated carbon | 114 | 111
- CCc1ccc2c(CO)c[nH]c2c1 ⇌ CCc1ccc2c(C=O)c[nH]c2c1 + [H][H] (hydrogen): reverse of the hydrogenation of the C=O bond | 50 | 16
- CC (ethane) + O=COc1cccnc1O ⇌ CC(=O)Oc1cccnc1O + C (methane): reverse of the exchange of groups with methane | -44 | -43
- O=Cc1ccsc1 + [H][H] (hydrogen) ⇌ OCc1ccsc1: reverse of the loss of hydrogen from the alcohol | -58 | -24
- CSc1onc(F)c1[N+](=O)[O-] + O (water) ⇌ CSc1cc(F)no1 + O[N+](=O)[O-] (nitric acid): reverse of the nitration of the aromatic ring with nitric acid | 95 | 88
- C=CC(Cl)NC(Br)CBr ⇌ C=CNC(Cl)C=C + BrBr (bromine): reverse of the addition of bromine to the C=C bond | 109 | 62
- COC1CCN(C2CC2)C1Cl + Cl (hydrogen chloride) ⇌ COC1CCN(C2CC2)C1 + ClCl (chlorine): reverse of the chlorination of a saturated carbon | 152 | 151
- OCCc1oncc1C1CC=CCC1 ⇌ C=Cc1cnoc1CCO + C=CC=C (1,3-butadiene): reverse of the Diels-Alder reaction with 1,3-butadiene | 155 | 92
- CC(C)(C)C1CC(Cl)N(Cl)C1 + Cl (hydrogen chloride) ⇌ CC(C)(C)C1CCN(Cl)C1 + ClCl (chlorine): reverse of the chlorination of a saturated carbon | 140 | 136
- O=[N+]([O-])NC1CCCC(O)C1 + Cl (hydrogen chloride) ⇌ O=[N+]([O-])NC1CCCC(Cl)C1 + O (water): reverse of the exchange of chlorine for hydroxyl | -21 | -23
- CC1=NNCC1 + CC=O (acetaldehyde) ⇌ CC(=O)C1=NNCC1 + C (methane): reverse of the exchange of groups with methane | -44 | -37